**Computed bond dissociation enthalpy by substituent (isolated molecules, 298.15 K, ±2 kJ/mol)**

substituent	molecule	product	bond dissociation enthalpy (kJ/mol)
methylthio	CSCNC(=O)NCSC	CSC[N]C(=O)NCSC + [H]	421.5
ethyl	CCCNC(=O)NCSC	CCCNC(=O)[N]CSC + [H]	422.0
formyl	CSCNC(=O)NCC=O	CSC[N]C(=O)NCC=O + [H]	423.1
bromo	CSCNC(=O)NCBr	CSC[N]C(=O)NCBr + [H]	426.2
ethynyl	C#CCNC(=O)NCSC	C#CCNC(=O)[N]CSC + [H]	426.5
carboxy	CSCNC(=O)NCC(=O)O	CSC[N]C(=O)NCC(=O)O + [H]	427.1
nitro	CSCNC(=O)NC[N+](=O)[O-]	CSC[N]C(=O)NC[N+](=O)[O-] + [H]	429.4
chloro	CSCNC(=O)NCCl	CSC[N]C(=O)NCCl + [H]	431.9